# Bonds broken and formed (computed, isolated molecules, 298.15 K, bond dissociation enthalpies in kJ/mol, ±3 kJ/mol)

COC(=O)c1cscc1-c1ccccc1 + hydrogen peroxide (OO) → phenol (Oc1ccccc1) + COC(=O)c1cscc1O: ΔH -251.0 kJ/mol
  broken: C-C in COC(=O)c1cscc1-c1ccccc1 497.3, O-O in hydrogen peroxide (OO) 209.5
  formed: C-O in phenol (Oc1ccccc1) 465.9, C-O in COC(=O)c1cscc1O 491.9